Distorted molecules, calculated positions (pm) and forces (nN, ±0.014). Atoms in the order of the SMILES, hydrogens last

## C=C[C@H](O/C=C/SC)Oc1ccccc1

Energy above the relaxed shape: 24 zJ

29
positions, forces
C -96.3 352.0 -77.7 0.014 -0.053 0.097
C -64.4 297.8 39.6 -0.025 0.030 -0.102
C -76.7 151.9 72.2 0.028 0.046 0.003
O 40.6 103.8 136.2 -0.028 -0.017 0.016
C 153.7 108.9 60.1 0.074 -0.006 -0.012
C 266.9 52.4 102.6 -0.055 0.038 -0.020
S 415.6 74.6 13.0 0.001 0.006 0.006
C 453.4 -97.2 -27.4 0.031 0.025 -0.038
O -105.2 81.6 -44.8 -0.014 -0.024 0.002
C -155.6 -45.8 -32.6 -0.005 0.040 -0.066
C -152.8 -120.1 84.9 0.012 0.004 0.043
C -207.9 -248.1 85.0 -0.013 -0.067 0.022
C -263.6 -302.0 -30.0 0.051 0.059 0.103
C -264.4 -226.8 -147.2 2.346 2.229 4.931
C -210.8 -99.0 -148.8 0.048 0.016 0.121
H -85.8 458.2 -93.8 0.008 0.028 -0.004
H -133.3 291.3 -158.9 0.000 -0.005 -0.012
H -27.3 358.5 121.1 0.000 -0.001 0.019
H -155.0 135.2 146.3 -0.007 -0.009 0.019
H 147.0 162.0 -34.1 -0.001 -0.017 0.015
H 269.6 -1.1 196.7 0.006 -0.003 0.003
H 461.9 -156.6 63.2 0.005 -0.022 0.035
H 377.1 -138.9 -92.3 -0.020 -0.011 -0.015
H 549.3 -97.2 -78.9 -0.018 -0.004 0.012
H -106.2 -81.1 174.1 -0.004 -0.002 -0.012
H -205.6 -306.0 176.2 0.005 0.022 -0.004
H -305.7 -401.5 -28.7 0.006 0.016 -0.009
H -304.1 -264.3 -230.5 -2.444 -2.320 -5.139
H -211.1 -38.9 -238.6 -0.001 0.002 -0.011

## C=C[C@H](O/C=C/COC)C(=O)OC

Energy above the relaxed shape: 326 zJ

27
positions, forces
C -97.3 310.1 -230.2 -0.356 1.141 -0.982
C -20.9 203.0 -249.5 0.004 3.963 0.527
C -19.6 105.4 -145.5 -1.304 -12.860 -9.075
O -125.4 93.6 -66.5 -2.420 3.139 3.841
C -152.9 -16.7 7.5 0.508 -0.323 0.039
C -98.4 -138.2 -1.7 0.234 0.188 -0.218
C -139.4 -247.6 91.6 -0.132 -0.083 0.048
O -34.2 -288.3 177.6 0.000 0.050 -0.050
C -1.2 -189.7 272.9 -0.066 0.008 0.028
C 113.7 56.2 -106.7 1.635 2.113 1.713
O 201.3 3.3 -170.1 -1.075 -0.037 -0.040
O 127.5 105.0 16.3 1.716 -0.401 1.621
C 258.0 86.2 72.7 -0.041 -0.133 0.289
H -88.5 395.9 -295.2 -0.451 -0.112 -0.237
H -169.4 313.7 -149.9 0.185 0.115 0.138
H 51.7 199.3 -329.7 0.011 -0.434 0.411
H -46.6 -7.5 -227.6 1.415 3.469 2.074
H -229.8 5.3 80.4 -0.013 0.061 -0.192
H -20.3 -161.5 -72.9 0.048 0.084 0.034
H -226.0 -215.7 150.9 0.003 -0.008 0.007
H -167.1 -337.3 36.5 0.005 0.034 -0.016
H -87.9 -165.2 335.3 0.035 -0.009 -0.022
H 77.1 -231.2 335.6 0.009 -0.002 -0.002
H 34.5 -97.9 225.7 0.014 0.010 0.002
H 253.5 130.5 171.3 0.061 -0.003 0.057
H 280.9 -20.0 78.9 0.029 0.026 0.026
H 333.0 135.4 11.3 -0.051 0.006 -0.020

## OC/C=C\[C@H]1C[C@H]1C1CCC1

Energy above the relaxed shape: 71 zJ

27
positions, forces
O 298.7 98.6 363.1 0.808 0.749 -0.080
C 186.9 38.0 304.1 -1.476 -0.347 0.462
C 211.8 -7.9 165.7 3.538 -1.747 2.206
C 147.7 29.0 58.5 -0.279 -0.978 -4.738
C 33.7 116.6 44.0 -0.634 1.929 3.957
C 14.3 194.8 -78.3 0.104 3.436 -2.370
C -83.5 89.9 -44.9 1.570 -2.974 -2.285
C -86.1 -36.5 -128.9 1.406 -0.852 0.470
C -194.5 -55.5 -238.3 -0.754 1.017 0.703
C -200.6 -206.2 -193.6 -0.444 0.277 -2.990
C -138.8 -167.4 -60.5 1.511 -0.345 0.672
H 326.1 168.4 303.1 0.214 0.057 0.194
H 165.7 -47.3 366.5 -0.150 -0.611 0.413
H 98.2 101.7 310.2 0.141 0.187 -0.100
H 300.9 -75.7 157.6 -1.567 1.089 -0.124
H 181.8 -11.8 -39.2 -0.131 0.258 1.234
H 7.3 174.3 134.4 0.180 -0.879 -0.681
H -20.2 300.0 -71.4 0.813 -1.320 0.072
H 85.3 176.7 -159.4 -0.650 -0.011 0.258
H -176.0 118.8 -5.8 -2.035 0.667 0.677
H 15.8 -61.0 -172.8 -1.788 0.775 0.804
H -170.2 -25.9 -342.8 -0.224 -0.656 1.142
H -286.0 1.9 -205.6 1.159 -1.142 -0.656
H -300.2 -249.6 -197.0 0.041 -0.256 0.379
H -135.9 -266.1 -261.3 -0.335 0.475 1.096
H -217.2 -145.6 12.4 0.217 0.112 0.013
H -62.8 -235.9 -13.8 -1.235 1.090 -0.732

## CO[C@](O)(CC=O)C(F)F

Energy above the relaxed shape: 123 zJ

18
positions, forces
C -65.0 211.6 77.7 -1.343 2.441 0.515
O 1.6 155.0 -31.9 -0.428 0.794 0.101
C -13.9 21.7 -42.8 -1.567 -6.174 3.674
O -148.8 -23.3 -30.8 0.160 3.117 -1.326
C 68.3 -59.7 69.1 1.884 3.290 0.968
C 47.9 -205.9 79.6 -6.995 -0.972 -1.430
O -69.8 -252.8 72.6 5.472 0.735 0.846
C 35.7 -15.3 -177.5 -0.688 -1.525 -4.907
F 33.1 -156.3 -199.8 0.439 3.184 1.275
F 162.2 27.4 -192.7 0.575 -0.561 -0.011
H -26.6 184.7 174.5 0.360 -1.106 0.478
H -173.6 200.3 74.7 0.410 -0.750 -0.137
H -48.4 318.4 73.4 0.363 0.373 -0.548
H -153.8 -113.1 3.3 0.759 -0.617 0.355
H 41.9 -12.3 173.3 1.082 -1.349 -3.175
H 176.5 -45.5 43.3 -1.257 0.437 1.080
H 135.9 -268.7 87.2 0.103 -0.709 0.318
H -24.6 27.6 -262.8 0.673 -0.607 1.923